Computed bond lengths and angles (gas phase, atoms numbered as in the SMILES, hydrogens last)

**Nc1ccnc(-c2ccccc2)n1**

bond,length (Å)
N1-C2,1.366
C2:C3,1.402
C3:C4,1.376
C4:N5,1.338
N5:C6,1.334
C6-C7,1.483
C7:C8,1.396
C8:C9,1.389
C9:C10,1.391
C10:C11,1.391
C11:C12,1.388
C6:N13,1.339
N13:C2,1.331
C12:C7,1.396

angle,value (degrees)
N1-C2-C3,121.8
N1-C2-N13,116.7
C3-C2-N13,121.5
C2-C3-C4,116.1
C3-C4-N5,123.4
C4-N5-C6,115.7
N5-C6-C7,117.2
N5-C6-N13,126.0
C7-C6-N13,116.8
C6-C7-C8,120.6
C6-C7-C12,120.1
C8-C7-C12,119.4
C7-C8-C9,120.3
C8-C9-C10,120.2

**N[C@H](C(=O)NCC(F)(F)F)C(F)(F)F**

bond,length (Å)
N1-C2,1.451
C2-C3,1.535
C3=O4,1.212
C3-N5,1.356
N5-C6,1.434
C6-C7,1.511
C7-F8,1.334
C7-F9,1.342
C7-F10,1.331
C2-C11,1.526
C11-F12,1.337
C11-F13,1.323
C11-F14,1.345

angle,value (degrees)
N1-C2-C3,111.4
N1-C2-C11,112.6
C3-C2-C11,110.7
C2-C3-O4,122.4
C2-C3-N5,113.1
O4-C3-N5,124.4
C3-N5-C6,121.2
N5-C6-C7,111.2
C6-C7-F8,110.5
C6-C7-F9,111.0
C6-C7-F10,112.2
F8-C7-F9,107.5
F8-C7-F10,108.1
F9-C7-F10,107.2

**CC(=O)CC[C@H](OC(C)=O)C(=O)O**

bond,length (Å)
C1-C2,1.502
C2=O3,1.212
C2-C4,1.518
C4-C5,1.523
C5-C6,1.523
C6-O7,1.426
O7-C8,1.353
C8-C9,1.496
C8=O10,1.202
C6-C11,1.517
C11=O12,1.203
C11-O13,1.335

angle,value (degrees)
C1-C2-O3,122.3
C1-C2-C4,116.2
O3-C2-C4,121.4
C2-C4-C5,113.6
C4-C5-C6,113.2
C5-C6-O7,106.9
C5-C6-C11,111.0
O7-C6-C11,109.6
C6-O7-C8,114.5
O7-C8-C9,111.1
O7-C8-O10,122.7
C9-C8-O10,126.1
C6-C11-O12,124.4
C6-C11-O13,111.0

**c1cnc(COc2ccc3csnc3n2)nn1**

bond,length (Å)
C1:C2,1.394
C2:N3,1.320
N3:C4,1.340
C4-C5,1.506
C5-O6,1.417
O6-C7,1.344
C7:C8,1.437
C8:C9,1.356
C9:C10,1.426
C10:C11,1.381
C11:S12,1.687
S12:N13,1.630
N13:C14,1.332
C14:N15,1.366
C4:N16,1.328
N16:N17,1.333
N17:C1,1.325
N15:C7,1.297
C14:C10,1.434

angle,value (degrees)
C2-C1-N17,121.6
C1-C2-N3,120.7
C2-N3-C4,114.5
N3-C4-C5,115.2
N3-C4-N16,126.7
C5-C4-N16,118.1
C4-C5-O6,113.4
C5-O6-C7,115.4
O6-C7-C8,114.0
O6-C7-N15,119.7
C8-C7-N15,126.2
C7-C8-C9,118.8
C8-C9-C10,117.8
C9-C10-C11,131.6

**C=C[C@H]1CCC[C@@H]2CCCC[C@H]2CN1**

bond,length (Å)
C1=C2,1.332
C2-C3,1.503
C3-C4,1.538
C4-C5,1.530
C5-C6,1.538
C6-C7,1.535
C7-C8,1.530
C8-C9,1.524
C9-C10,1.524
C10-C11,1.524
C11-C12,1.527
C12-C13,1.528
C13-N14,1.460
N14-C3,1.452
C12-C7,1.534

angle,value (degrees)
C1-C2-C3,125.9
C2-C3-C4,109.8
C2-C3-N14,110.3
C4-C3-N14,112.0
C3-C4-C5,116.1
C4-C5-C6,117.3
C5-C6-C7,117.1
C6-C7-C8,111.0
C6-C7-C12,114.3
C8-C7-C12,109.1
C7-C8-C9,112.0
C8-C9-C10,111.3
C9-C10-C11,111.0
C10-C11-C12,111.5

**C=C[C@H]1CCC[C@@H]2CCCC[C@@H]2CN1**

bond,length (Å)
C1=C2,1.331
C2-C3,1.500
C3-C4,1.537
C4-C5,1.531
C5-C6,1.530
C6-C7,1.539
C7-C8,1.532
C8-C9,1.524
C9-C10,1.524
C10-C11,1.524
C11-C12,1.528
C12-C13,1.528
C13-N14,1.463
N14-C3,1.475
C12-C7,1.535

angle,value (degrees)
C1-C2-C3,124.4
C2-C3-C4,108.7
C2-C3-N14,107.3
C4-C3-N14,112.9
C3-C4-C5,117.5
C4-C5-C6,117.0
C5-C6-C7,113.9
C6-C7-C8,112.5
C6-C7-C12,112.4
C8-C7-C12,110.2
C7-C8-C9,112.7
C8-C9-C10,110.3
C9-C10-C11,110.3
C10-C11-C12,112.2